Enthalpies of homolysis (calculated, isolated molecules, 298.15 K, machine-learned potential, ±0.03 eV)

**CC(C)(C)c1cc(C=O)nc([N+](=O)[O-])c1**

bond: radicals formed, enthalpy of homolysis (eV)
- C-H: CC(C)(C)c1[c]c(C=O)nc([N+](=O)[O-])c1 + [H] (hydrogen atom), 4.986
- C-H: CC(C)(C)c1[c]c([N+](=O)[O-])nc(C=O)c1 + [H] (hydrogen atom), 4.960
- C-H: [CH2]C(C)(C)c1cc(C=O)nc([N+](=O)[O-])c1 + [H] (hydrogen atom), 4.458
- C-C: C[C](C)C (tert-butyl radical) + O=Cc1c[c]cc([N+](=O)[O-])n1, 4.405
- C-C: CC(C)(C)c1c[c]nc([N+](=O)[O-])c1 + [CH]=O (formyl radical), 4.102
- C-H: CC(C)(C)c1cc([C]=O)nc([N+](=O)[O-])c1 + [H] (hydrogen atom), 4.077
- C-C: [CH3] (methyl radical) + C[C](C)c1cc(C=O)nc([N+](=O)[O-])c1, 3.285
- C-N: CC(C)(C)c1c[c]nc(C=O)c1 + O=[N+][O-], 2.880

**C#CC(C#N)NC(=O)c1ccccc1**

- C-H: [C]#CC(C#N)NC(=O)c1ccccc1 + [H] (hydrogen atom), 5.815
- C-H: C#CC(C#N)NC(=O)c1c[c]ccc1 + [H] (hydrogen atom), 4.903
- C-H: C#CC(C#N)NC(=O)c1cc[c]cc1 + [H] (hydrogen atom), 4.901
- C-H: C#CC(C#N)NC(=O)c1[c]cccc1 + [H] (hydrogen atom), 4.809
- N-H: C#CC(C#N)[N]C(=O)c1ccccc1 + [H] (hydrogen atom), 4.690
- C-C: [C]#C + N#C[CH]NC(=O)c1ccccc1, 4.471
- C-C: C#CC(C#N)N[C]=O + [c]1ccccc1 (phenyl radical), 4.461
- C-N: C#CC([NH])C#N + O=[C]c1ccccc1, 4.207
- C-C: C#C[CH]NC(=O)c1ccccc1 + [C]#N, 4.103
- C-H: C#C[C](C#N)NC(=O)c1ccccc1 + [H] (hydrogen atom), 3.420
- C-N: C#C[CH]C#N + [NH]C(=O)c1ccccc1, 3.156

**CC(C)(C)C1C=CCCC1**

- C-H: CC(C)(C)C1C=[C]CCC1 + [H] (hydrogen atom), 4.722
- C-H: CC(C)(C)C1[C]=CCCC1 + [H] (hydrogen atom), 4.680
- C-H: [CH2]C(C)(C)C1C=CCCC1 + [H] (hydrogen atom), 4.402
- C-H: CC(C)(C)C1C=CC[CH]C1 + [H] (hydrogen atom), 4.284
- C-H: CC(C)(C)C1[CH]CCC=C1 + [H] (hydrogen atom), 4.267
- C-C: [CH3] (methyl radical) + C[C](C)C1C=CCCC1, 3.720
- C-H: CC(C)(C)C1C=C[CH]CC1 + [H] (hydrogen atom), 3.639
- C-H: CC(C)(C)[C]1C=CCCC1 + [H] (hydrogen atom), 3.558
- C-C: C[C](C)C (tert-butyl radical) + [CH]1C=CCCC1, 2.973

**CCOc1ccc(C(F)(F)Cl)cc1C#N**

- C-C: CCOc1[c]cc(C(F)(F)Cl)cc1 + [C]#N, 5.745
- C-H: CCOc1ccc(C(F)(F)Cl)[c]c1C#N + [H] (hydrogen atom), 5.027
- C-H: CCOc1c[c]c(C(F)(F)Cl)cc1C#N + [H] (hydrogen atom), 4.954
- C-H: CCOc1[c]cc(C(F)(F)Cl)cc1C#N + [H] (hydrogen atom), 4.934
- C-F: CCOc1ccc([C](F)Cl)cc1C#N + [F] (fluorine atom), 4.713
- C-C: CCOc1cc[c]cc1C#N + F[C](F)Cl, 4.625
- C-O: CC[O] + N#Cc1[c]ccc(C(F)(F)Cl)c1, 4.562
- C-H: [CH2]COc1ccc(C(F)(F)Cl)cc1C#N + [H] (hydrogen atom), 4.479
- C-H: C[CH]Oc1ccc(C(F)(F)Cl)cc1C#N + [H] (hydrogen atom), 4.215
- C-C: [CH3] (methyl radical) + [CH2]Oc1ccc(C(F)(F)Cl)cc1C#N, 3.929
- C-Cl: CCOc1ccc([C](F)F)cc1C#N + [Cl] (chlorine atom), 3.424
- C-O: [CH2]C (ethyl radical) + N#Cc1cc(C(F)(F)Cl)ccc1[O], 3.098

**CC(=O)Nc1ccc(OC(C)=O)c(C(C)(C)C)c1**

- C-H: CC(=O)Nc1c[c]c(OC(C)=O)c(C(C)(C)C)c1 + [H] (hydrogen atom), 4.940
- C-H: CC(=O)Nc1[c]cc(OC(C)=O)c(C(C)(C)C)c1 + [H] (hydrogen atom), 4.920
- C-H: CC(=O)Nc1[c]c(C(C)(C)C)c(OC(C)=O)cc1 + [H] (hydrogen atom), 4.817
- C-N: CC([NH])=O + CC(=O)Oc1cc[c]cc1C(C)(C)C, 4.770
- C-H: [CH2]C(C)(C)c1cc(NC(C)=O)ccc1OC(C)=O + [H] (hydrogen atom), 4.367
- C-C: CC(=O)Nc1c[c]c(OC(C)=O)cc1 + C[C](C)C (tert-butyl radical), 4.273
- C-H: [CH2]C(=O)Oc1ccc(NC(C)=O)cc1C(C)(C)C + [H] (hydrogen atom), 4.272
- C-H: [CH2]C(=O)Nc1ccc(OC(C)=O)c(C(C)(C)C)c1 + [H] (hydrogen atom), 4.242
- C-O: CC(=O)Nc1cc[c]c(C(C)(C)C)c1 + CC([O])=O, 4.233
- N-H: CC(=O)[N]c1ccc(OC(C)=O)c(C(C)(C)C)c1 + [H] (hydrogen atom), 4.127
- C-C: CC(=O)Nc1ccc(O[C]=O)c(C(C)(C)C)c1 + [CH3] (methyl radical), 4.037
- C-C: [CH3] (methyl radical) + CC(=O)Oc1ccc(N[C]=O)cc1C(C)(C)C, 3.808
- C-N: C[C]=O (acetyl radical) + CC(=O)Oc1ccc([NH])cc1C(C)(C)C, 3.574
- C-C: C[C](C)c1cc(NC(C)=O)ccc1OC(C)=O + [CH3] (methyl radical), 3.321
- C-O: CC(=O)Nc1ccc([O])c(C(C)(C)C)c1 + C[C]=O (acetyl radical), 3.056

**CC(=O)N(C)c1ccc(C(O)c2cnn[nH]2)cc1[Si](C)(C)C**

- C-H: CC(=O)N(C)c1ccc(C(O)c2[c]nn[nH]2)cc1[Si](C)(C)C + [H] (hydrogen atom), 5.196
- C-H: CC(=O)N(C)c1[c]cc(C(O)c2cnn[nH]2)cc1[Si](C)(C)C + [H] (hydrogen atom), 4.915
- C-H: CC(=O)N(C)c1c[c]c(C(O)c2cnn[nH]2)cc1[Si](C)(C)C + [H] (hydrogen atom), 4.890
- C-H: CC(=O)N(C)c1ccc(C(O)c2cnn[nH]2)[c]c1[Si](C)(C)C + [H] (hydrogen atom), 4.809
- O-H: CC(=O)N(C)c1ccc(C([O])c2cnn[nH]2)cc1[Si](C)(C)C + [H] (hydrogen atom), 4.689
- N-H: CC(=O)N(C)c1ccc(C(O)C2=CN=N[N]2)cc1[Si](C)(C)C + [H] (hydrogen atom), 4.595
- C-Si: CC(=O)N(C)c1[c]cc(C(O)c2cnn[nH]2)cc1 + C[Si](C)C, 4.575
- C-N: C[N]C(C)=O + C[Si](C)(C)c1[c]ccc(C(O)c2cnn[nH]2)c1, 4.444
- C-H: [CH2][Si](C)(C)c1cc(C(O)c2cnn[nH]2)ccc1N(C)C(C)=O + [H] (hydrogen atom), 4.379
- C-H: [CH2]C(=O)N(C)c1ccc(C(O)c2cnn[nH]2)cc1[Si](C)(C)C + [H] (hydrogen atom), 4.257
- C-C: CC(=O)N(C)c1ccc([CH]O)cc1[Si](C)(C)C + [c]1cnn[nH]1, 4.185
- C-H: [CH2]N(C(C)=O)c1ccc(C(O)c2cnn[nH]2)cc1[Si](C)(C)C + [H] (hydrogen atom), 4.053
- C-Si: CC(=O)N(C)c1ccc(C(O)c2cnn[nH]2)cc1[Si](C)C + [CH3] (methyl radical), 3.950
- C-C: CC(=O)N(C)c1cc[c]cc1[Si](C)(C)C + O[CH]c1cnn[nH]1, 3.852
- C-C: [CH3] (methyl radical) + CN([C]=O)c1ccc(C(O)c2cnn[nH]2)cc1[Si](C)(C)C, 3.827
- C-N: C[C]=O (acetyl radical) + C[N]c1ccc(C(O)c2cnn[nH]2)cc1[Si](C)(C)C, 3.444
- C-H: CC(=O)N(C)c1ccc([C](O)c2cnn[nH]2)cc1[Si](C)(C)C + [H] (hydrogen atom), 3.354
- C-O: CC(=O)N(C)c1ccc([CH]c2cnn[nH]2)cc1[Si](C)(C)C + [OH] (hydroxyl radical), 3.335
- C-N: CC(=O)[N]c1ccc(C(O)c2cnn[nH]2)cc1[Si](C)(C)C + [CH3] (methyl radical), 3.311

**CC(=O)Nc1cc(Br)ccn1**

- C-H: CC(=O)Nc1cc(Br)[c]cn1 + [H] (hydrogen atom), 5.018
- C-H: CC(=O)Nc1[c]c(Br)ccn1 + [H] (hydrogen atom), 4.992
- C-N: CC([NH])=O + Brc1c[c]ncc1, 4.813
- C-H: CC(=O)Nc1cc(Br)c[c]n1 + [H] (hydrogen atom), 4.688
- N-H: CC(=O)[N]c1cc(Br)ccn1 + [H] (hydrogen atom), 4.576
- C-H: [CH2]C(=O)Nc1cc(Br)ccn1 + [H] (hydrogen atom), 4.249
- C-C: [CH3] (methyl radical) + O=[C]Nc1cc(Br)ccn1, 3.861
- C-N: C[C]=O (acetyl radical) + [NH]c1cc(Br)ccn1, 3.815
- C-Br: CC(=O)Nc1c[c]ccn1 + [Br] (bromine atom), 3.527

**CC(C)(C)CC(=O)NCCO**

- N-H: CC(C)(C)CC(=O)[N]CCO + [H] (hydrogen atom), 4.674
- O-H: CC(C)(C)CC(=O)NCC[O] + [H] (hydrogen atom), 4.599
- C-H: [CH2]C(C)(C)CC(=O)NCCO + [H] (hydrogen atom), 4.455
- C-N: CC(C)(C)CC([NH])=O + [CH2]CO, 4.282
- C-O: [CH2]CNC(=O)CC(C)(C)C + [OH] (hydroxyl radical), 4.215
- C-N: CC(C)(C)C[C]=O + [NH]CCO, 4.196
- C-H: CC(C)(C)[CH]C(=O)NCCO + [H] (hydrogen atom), 4.138
- C-H: CC(C)(C)CC(=O)N[CH]CO + [H] (hydrogen atom), 4.093
- C-H: CC(C)(C)CC(=O)NC[CH]O + [H] (hydrogen atom), 4.015
- C-C: [CH2]C(C)(C)C + O=[C]NCCO, 3.878
- C-C: [CH3] (methyl radical) + C[C](C)CC(=O)NCCO, 3.771
- C-C: C[C](C)C (tert-butyl radical) + [CH2]C(=O)NCCO, 3.634
- C-C: [CH2]NC(=O)CC(C)(C)C + [CH2]O, 3.586